Effects of one substituent, calculated (isolated molecules, 298.15 K, ±0.5 kcal/mol)

Bond dissociation enthalpy

substituent	molecule	product	bond dissociation enthalpy (kcal/mol)
isopropyl	CC(C)c1ccnc(C=O)n1	CC(C)c1c[c]nc(C=O)n1 + [H]	106.8
H	O=Cc1ncccn1	O=Cc1n[c]ccn1 + [H]	106.9
benzyl	O=Cc1nccc(Cc2ccccc2)n1	O=Cc1n[c]cc(Cc2ccccc2)n1 + [H]	107.0
isopropenyl	C=C(C)c1ccnc(C=O)n1	C=C(C)c1c[c]nc(C=O)n1 + [H]	107.1
ethynyl	C#Cc1ccnc(C=O)n1	C#Cc1c[c]nc(C=O)n1 + [H]	107.3
trifluoromethyl	O=Cc1nccc(C(F)(F)F)n1	O=Cc1n[c]cc(C(F)(F)F)n1 + [H]	107.4
cyclopropyl	O=Cc1nccc(C2CC2)n1	O=Cc1n[c]cc(C2CC2)n1 + [H]	107.5
phenyl	O=Cc1nccc(-c2ccccc2)n1	O=Cc1n[c]cc(-c2ccccc2)n1 + [H]	107.5
dimethylamino	CN(C)c1ccnc(C=O)n1	CN(C)c1c[c]nc(C=O)n1 + [H]	107.6
cyanomethyl	N#CCc1ccnc(C=O)n1	N#CCc1c[c]nc(C=O)n1 + [H]	108.1
hydroxymethyl	O=Cc1nccc(CO)n1	O=Cc1n[c]cc(CO)n1 + [H]	108.2
acetoxy	CC(=O)Oc1ccnc(C=O)n1	CC(=O)Oc1c[c]nc(C=O)n1 + [H]	108.4
fluoro	O=Cc1nccc(F)n1	O=Cc1n[c]cc(F)n1 + [H]	108.7

substituent	molecule	product	bond dissociation enthalpy (kcal/mol)
2-hydroxyethyl	OCCC(O)(O)Cc1ccc(Cl)cc1	OCCC(O)(O)[CH]c1ccc(Cl)cc1 + [H]	90.9
ethynyl	C#CC(O)(O)Cc1ccc(Cl)cc1	C#CC(O)(O)[CH]c1ccc(Cl)cc1 + [H]	91.1
cyanomethyl	N#CCC(O)(O)Cc1ccc(Cl)cc1	N#CCC(O)(O)[CH]c1ccc(Cl)cc1 + [H]	91.2
methylsulfonyl	CS(=O)(=O)C(O)(O)Cc1ccc(Cl)cc1	CS(=O)(=O)C(O)(O)[CH]c1ccc(Cl)cc1 + [H]	91.2
carbamoyl	NC(=O)C(O)(O)Cc1ccc(Cl)cc1	NC(=O)C(O)(O)[CH]c1ccc(Cl)cc1 + [H]	92.6
H	OC(O)Cc1ccc(Cl)cc1	OC(O)[CH]c1ccc(Cl)cc1 + [H]	92.9

Proton affinity

substituent	molecule	product	proton affinity (kcal/mol)
cyano	N#Cc1ncc(Cl)cn1	N#Cc1ncc(Cl)c[nH+]1	194.4
nitro	O=[N+]([O-])c1ncc(Cl)cn1	O=[N+]([O-])c1ncc(Cl)c[nH+]1	196.4
fluoro	Fc1ncc(Cl)cn1	Fc1ncc(Cl)c[nH+]1	198.1
trifluoromethyl	FC(F)(F)c1ncc(Cl)cn1	FC(F)(F)c1ncc(Cl)c[nH+]1	199.1
chloro	Clc1cnc(Cl)nc1	Clc1cnc(Cl)[nH+]c1	202.9
bromo	Clc1cnc(Br)nc1	Clc1cnc(Br)[nH+]c1	204.1
methylsulfonyl	CS(=O)(=O)c1ncc(Cl)cn1	CS(=O)(=O)c1ncc(Cl)c[nH+]1	205.6
H	Clc1cncnc1	Clc1cnc[nH+]c1	206.8
formyl	O=Cc1ncc(Cl)cn1	O=Cc1ncc(Cl)c[nH+]1	207.9
carboxy	O=C(O)c1ncc(Cl)cn1	O=C(O)c1ncc(Cl)c[nH+]1	208.0
mercapto	Sc1ncc(Cl)cn1	Sc1ncc(Cl)c[nH+]1	208.2
ethynyl	C#Cc1ncc(Cl)cn1	C#Cc1ncc(Cl)c[nH+]1	209.0
hydroxy	Oc1ncc(Cl)cn1	Oc1ncc(Cl)c[nH+]1	209.4
methyl	Cc1ncc(Cl)cn1	Cc1ncc(Cl)c[nH+]1	212.4
vinyl	C=Cc1ncc(Cl)cn1	C=Cc1ncc(Cl)c[nH+]1	213.1
acetoxy	CC(=O)Oc1ncc(Cl)cn1	CC(=O)Oc1ncc(Cl)c[nH+]1	213.2
methylthio	CSc1ncc(Cl)cn1	CSc1ncc(Cl)c[nH+]1	213.3
amino	Nc1ncc(Cl)cn1	Nc1ncc(Cl)c[nH+]1	213.6
methoxycarbonyl	COC(=O)c1ncc(Cl)cn1	COC(=O)c1ncc(Cl)c[nH+]1	213.6
acetyl	CC(=O)c1ncc(Cl)cn1	CC(=O)c1ncc(Cl)c[nH+]1	213.6
ethyl	CCc1ncc(Cl)cn1	CCc1ncc(Cl)c[nH+]1	213.7
methoxy	COc1ncc(Cl)cn1	COc1ncc(Cl)c[nH+]1	214.4
isopropyl	CC(C)c1ncc(Cl)cn1	CC(C)c1ncc(Cl)c[nH+]1	215.0
phenyl	Clc1cnc(-c2ccccc2)nc1	Clc1cnc(-c2ccccc2)[nH+]c1	215.1
carbamoyl	NC(=O)c1ncc(Cl)cn1	NC(=O)c1ncc(Cl)c[nH+]1	215.2
hydroxymethyl	OCc1ncc(Cl)cn1	OCc1ncc(Cl)c[nH+]1	215.4
cyclopropyl	Clc1cnc(C2CC2)nc1	Clc1cnc(C2CC2)[nH+]c1	216.2
tert-butyl	CC(C)(C)c1ncc(Cl)cn1	CC(C)(C)c1ncc(Cl)c[nH+]1	217.2
benzyl	Clc1cnc(Cc2ccccc2)nc1	Clc1cnc(Cc2ccccc2)[nH+]c1	219.0
dimethylamino	CN(C)c1ncc(Cl)cn1	CN(C)c1ncc(Cl)c[nH+]1	221.1
aminomethyl	NCc1ncc(Cl)cn1	NCc1ncc(Cl)c[nH+]1	221.6
acetamido	CC(=O)Nc1ncc(Cl)cn1	CC(=O)Nc1ncc(Cl)c[nH+]1	222.1